**Computed electron affinities of radicals (isolated molecules, 298.15 K, ±2 kJ/mol)**

| radical | anion | electron affinity (kJ/mol) |
| --- | --- | --- |
| N#C[C](N)C(=O)NCO | N#C[C-](N)C(=O)NCO | 234 |
| N#CC([NH])C(=O)NCO | N#CC([NH-])C(=O)NCO | 257 |
| N#CC(N)C(=O)[N]CO | N#CC(N)C(=O)[N-]CO | 358 |
| N#CC(N)C(=O)NC[O] | N#CC(N)C(=O)NC[O-] | 309 |
| N#C[CH]NC(=O)NCCl | N#C[CH-]NC(=O)NCCl | 214 |
| N#CC[N]C(=O)NCCl | N#CC[N-]C(=O)NCCl | 341 |
| [CH2]S(=O)(=O)c1ccc(-c2ccccc2)cc1 | [CH2-]S(=O)(=O)c1ccc(-c2ccccc2)cc1 | 234 |